Calculated forces (±9 kJ/mol/nm), one bond to hydrogen stretched or pressed. Atoms in the order of the SMILES, hydrogens last

molecule,bond,relaxed length (nm),length (nm),"force on H, away from its neighbour (kJ/mol/nm)",energy above the relaxed shape (kJ/mol)
OB(O)CCCOC(F)(F)F,C6–H19,0.1090,0.1309,-3776,50.7
O=P(O)(O)OC(CO)CO,O3–H11,0.0960,0.1152,-5199,62.0